**Isomers (calculated, gas phase, 298.15 K)**

C8H12F2O3 (±0.2 kcal/mol):

| isomer | ΔH relative to the lowest isomer listed (kcal/mol) |
| --- | --- |
| CO[C@H]1C[C@@H](C(=O)O)[C@H](C(F)F)C1 | 0.8 |
| CO[C@H]1C[C@@H](C(=O)O)[C@@H](C(F)F)C1 | 3.3 |
| CO[C@@H]1C[C@@H](C(=O)O)[C@@H](C(F)F)C1 | 2.1 |
| CO[C@H]1C[C@H](C(=O)O)[C@@H](C(F)F)C1 | 0.0 |

C13H9N7O2 (±0.9 kcal/mol):

| isomer | ΔH relative to the lowest isomer listed (kcal/mol) |
| --- | --- |
| O=C(Oc1ccncn1)c1cc[nH]c1/N=N/c1cncnc1 | 13.5 |
| O=C(Nc1nnncc1/N=C/c1ncco1)c1ccccn1 | 32.0 |
| COC(=O)c1nnnc2c(/C=N/c3ccccc3)nnnc12 | 86.5 |
| O=Cc1ccc2nc(NC(=O)Nc3cccnn3)nnc2c1 | 0.0 |
| CC(=O)c1ccc2cnnnc2c1NC(=O)c1ccnnn1 | 51.2 |